# Deprotonation enthalpies, computed (gas phase, 298.15 K, ±0.6 kcal/mol)

## OCc1ccc2ccc(F)nc2c1

ion formed	atom	deprotonation enthalpy (kcal/mol)
[O-]Cc1ccc2ccc(F)nc2c1	O	363.2

## OCc1ccc2ccc(S)nc2c1

ion formed	atom	deprotonation enthalpy (kcal/mol)
OCc1ccc2ccc([S-])nc2c1	S	333.3
[O-]Cc1ccc2ccc(S)nc2c1	O	364.1

## Oc1ccc2ccc(-c3ccccc3)nc2c1

ion formed	atom	deprotonation enthalpy (kcal/mol)
[O-]c1ccc2ccc(-c3ccccc3)nc2c1	O	338.8

## Oc1ccc2ccc(Br)cc2n1

ion formed	atom	deprotonation enthalpy (kcal/mol)
[O-]c1ccc2ccc(Br)cc2n1	O	337.4

## Oc1ccc2ccc(Br)nc2c1

ion formed	atom	deprotonation enthalpy (kcal/mol)
[O-]c1ccc2ccc(Br)nc2c1	O	334.7

## Oc1ccc2ccc(C(F)(F)F)nc2c1

ion formed	atom	deprotonation enthalpy (kcal/mol)
[O-]c1ccc2ccc(C(F)(F)F)nc2c1	O	333.5

## Oc1ccc2ccc(Cc3ccccc3)nc2c1

ion formed	atom	deprotonation enthalpy (kcal/mol)
[O-]c1ccc2ccc(Cc3ccccc3)nc2c1	O	339.6

## Oc1ccc2ccc(Cl)cc2n1

ion formed	atom	deprotonation enthalpy (kcal/mol)
[O-]c1ccc2ccc(Cl)cc2n1	O	337.9